Conformers, calculated (gas phase, atoms numbered as in the SMILES, hydrogens last, ±0.004 eV):

**C=C[C@H]1CC[C@H](OC(F)(F)F)[C@H](C(C)(C)C)C1**

conformer: shape | ΔE (eV)
- 1: C1-C2-C3-C4 10°; C5-C6-O7-C8 95°; C6-O7-C8-F9 62°; C6-C12-C13-C14 -75°; C2 on C3 axial; O7 on C6 axial; C13 on C12 equatorial | 0.000
- 2: C1-C2-C3-C4 -137°; C5-C6-O7-C8 72°; C6-O7-C8-F9 164°; C6-C12-C13-C14 157°; C2 on C3 axial; O7 on C6 axial; C13 on C12 equatorial | 0.002
- 3: C1-C2-C3-C4 122°; C5-C6-O7-C8 94°; C6-O7-C8-F9 -57°; C6-C12-C13-C14 -77°; C2 on C3 axial; O7 on C6 axial; C13 on C12 equatorial | 0.019
- 4: C1-C2-C3-C4 119°; C5-C6-O7-C8 127°; C6-O7-C8-F9 58°; C6-C12-C13-C14 -37°; C2 on C3 equatorial; O7 on C6 equatorial; C13 on C12 axial | 0.170

**C=C[C@H]1CC[C@@H](OC(F)(F)F)[C@H](C(C)(C)C)C1**

- 1: C1-C2-C3-C4 12°; C5-C6-O7-C8 -97°; C6-O7-C8-F9 59°; C6-C12-C13-C14 -177°; C2 on C3 axial; O7 on C6 equatorial; C13 on C12 equatorial | 0.000
- 2: C1-C2-C3-C4 118°; C5-C6-O7-C8 -96°; C6-O7-C8-F9 -62°; C6-C12-C13-C14 67°; C2 on C3 axial; O7 on C6 equatorial; C13 on C12 equatorial | 0.002
- 3: C1-C2-C3-C4 -137°; C5-C6-O7-C8 -74°; C6-O7-C8-F9 -162°; C6-C12-C13-C14 -41°; C2 on C3 axial; O7 on C6 equatorial; C13 on C12 equatorial | 0.003
- 4: C1-C2-C3-C4 -121°; C5-C6-O7-C8 -121°; C6-O7-C8-F9 60°; C6-C12-C13-C14 -45°; C2 on C3 equatorial; O7 on C6 axial; C13 on C12 axial | 0.020
- 5: C1-C2-C3-C4 120°; C5-C6-O7-C8 -164°; C6-O7-C8-F9 36°; C6-C12-C13-C14 -171°; C2 on C3 equatorial; O7 on C6 axial; C13 on C12 axial | 0.051

**C=CO[C@H](/C=C/c1ccc(F)cc1)OC(C)=O**

- 1: C1-C2-O3-C4 -167°; C2-O3-C4-C5 -166°; O3-C4-C5-C6 126°; C5-C6-C7-C8 172°; O3-C4-O14-C15 -102° | 0.000
- 2: C1-C2-O3-C4 -170°; C2-O3-C4-C5 -158°; O3-C4-C5-C6 11°; C5-C6-C7-C8 171°; O3-C4-O14-C15 -97° | 0.006
- 3: C1-C2-O3-C4 1°; C2-O3-C4-C5 -164°; O3-C4-C5-C6 -130°; C5-C6-C7-C8 -14°; O3-C4-O14-C15 -130° | 0.007
- 4: C1-C2-O3-C4 -169°; C2-O3-C4-C5 -169°; O3-C4-C5-C6 139°; C5-C6-C7-C8 -168°; O3-C4-O14-C15 -154° | 0.008

**C=CO[C@H](/C=C\c1ccc(F)cc1)OC(C)=O**

- 1: C1-C2-O3-C4 1°; C2-O3-C4-C5 -167°; O3-C4-C5-C6 119°; C5-C6-C7-C8 41°; O3-C4-O14-C15 -130° | 0.000
- 2: C1-C2-O3-C4 -172°; C2-O3-C4-C5 -164°; O3-C4-C5-C6 100°; C5-C6-C7-C8 143°; O3-C4-O14-C15 -101° | 0.009
- 3: C1-C2-O3-C4 -166°; C2-O3-C4-C5 -168°; O3-C4-C5-C6 -165°; C5-C6-C7-C8 139°; O3-C4-O14-C15 -106° | 0.031
- 4: C1-C2-O3-C4 -4°; C2-O3-C4-C5 -161°; O3-C4-C5-C6 -101°; C5-C6-C7-C8 -133°; O3-C4-O14-C15 -163° | 0.087

**CC(C)C1CCCCCC1**

- 1: C1-C2-C4-C5 73° | 0.000
- 2: C1-C2-C4-C5 45° | 0.050
- 3: C1-C2-C4-C5 176° | 0.053
- 4: C1-C2-C4-C5 58° | 0.111
- 5: C1-C2-C4-C5 -57° | 0.134

**CCCOC(=N)CO**

- 1: C1-C2-C3-O4 -64°; C2-C3-O4-C5 177°; C3-O4-C5-N6 -1°; O4-C5-C7-O8 173°; C5-C7-O8-H19 -76° | 0.000
- 2: C1-C2-C3-O4 -64°; C2-C3-O4-C5 -179°; C3-O4-C5-N6 1°; O4-C5-C7-O8 -173°; C5-C7-O8-H19 75° | 0.000
- 3: C1-C2-C3-O4 179°; C2-C3-O4-C5 178°; C3-O4-C5-N6 1°; O4-C5-C7-O8 -175°; C5-C7-O8-H19 79° | 0.005
- 4: C1-C2-C3-O4 -63°; C2-C3-O4-C5 -179°; C3-O4-C5-N6 0°; O4-C5-C7-O8 -179°; C5-C7-O8-H19 0°; hydrogen bond O8-H···N6 2.03 Å | 0.008
- 5: C1-C2-C3-O4 -179°; C2-C3-O4-C5 -179°; C3-O4-C5-N6 0°; O4-C5-C7-O8 179°; C5-C7-O8-H19 180°; hydrogen bond N6-H···O8 2.20 Å | 0.019